Calculated proton affinities (gas phase, 298.15 K, machine-learned potential, ±0.5 kcal/mol)

**Cc1ccc(C2COC2=O)cc1**

ion formed: atom; proton affinity (kcal/mol)
Cc1ccc(C2COC2=[OH+])cc1: O; 195.3

**N#CCC1COC1=O**

N#CCC1COC1=[OH+]: O; 185.9
[NH+]#CCC1COC1=O: N; 184.6

**N#Cc1ccc(C2COC2=O)cc1**

[NH+]#Cc1ccc(C2COC2=O)cc1: N; 192.7
N#Cc1ccc(C2COC2=[OH+])cc1: O; 187.3

**NC(=O)C1COC1=O**

NC(=[OH+])C1COC1=O: O; 198.1
NC(=O)C1COC1=[OH+]: O; 190.0